Computed enthalpies of isomers (isolated molecules, 298.15 K):

**C11H10FN (±0.2 kcal/mol)**

{"isomer": "CC#C/C=N\\Cc1ccc(F)cc1", "relative_enthalpy_kcal_per_mol": 0.0}
{"isomer": "CC#C/C=N/Cc1ccc(F)cc1", "relative_enthalpy_kcal_per_mol": 0.3}

**C7H8N2O5S (±0.7 kcal/mol)**

{"isomer": "O=[N+]([O-])c1cccc(S(=O)(=O)NCO)c1", "relative_enthalpy_kcal_per_mol": 2.5}
{"isomer": "O=[N+]([O-])CNS(=O)(=O)c1cccc(O)c1", "relative_enthalpy_kcal_per_mol": 0.0}

**C9H16ClN3O (±0.6 kcal/mol)**

{"isomer": "NC(=O)N1C[C@H]2CCCN[C@@H](Cl)C[C@H]21", "relative_enthalpy_kcal_per_mol": 0.0}
{"isomer": "COC[C@H](C)c1[nH]nnc1[C@@H](C)CCl", "relative_enthalpy_kcal_per_mol": 28.0}

**C5H11N (±0.16 kcal/mol)**

{"isomer": "CC[C@H]1N[C@@H]1C", "relative_enthalpy_kcal_per_mol": 0.0}
{"isomer": "CC[C@H]1N[C@H]1C", "relative_enthalpy_kcal_per_mol": 0.4}